**Heats of reaction, calculated (isolated molecules, 298.15 K, ±0.6 kcal/mol)**

| reaction | reaction enthalpy (kcal/mol) | ΔG (kcal/mol) |
| --- | --- | --- |
| C#CCCC(O)C1CO1 + O = C#CCCC(O)C(O)CO | -23.0 | -11.9 |
| C#CCCC(O)C1CO1 + ClCl = C#CCCC(O)(Cl)C1CO1 + Cl | -34.1 | -33.2 |
| C#CCCC(O)C1CO1 + ClCl = C#CCC(Cl)C(O)C1CO1 + Cl | -29.0 | -28.2 |
| C#CCCC(O)C1CO1 = C#CCCC(=O)C1CO1 + [H][H] | 17.2 | 7.7 |
| C#CCCC(O)C1CO1 + C = C#CCC + CC(O)C1CO1 | 3.1 | 1.0 |
| C#CCCC(O)C1CO1 + [H][H] = C=CCCC(O)C1CO1 | -39.4 | -30.8 |
| C#CCCC(O)C1CO1 = C#CCC=CC1CO1 + O | 12.4 | 0.8 |
| C#CCCC(O)C1CO1 + C = C#CCCC + OCC1CO1 | 7.4 | 5.2 |